**Enthalpies of isomers of C12H16N2O2S (calculated, gas phase, 298.15 K, ±1.1 kJ/mol)**

isomer: enthalpy above the lowest of these (kJ/mol)
- C=C[C@@H](N/C=C\c1ccc(N)cc1)S(C)(=O)=O: 0
- C=C[C@@H](N/C=C/c1ccc(N)cc1)S(C)(=O)=O: 7